# Computed reaction energies (isolated molecules, 298.15 K, ±3 kJ/mol)

reaction: type, reaction enthalpy (kJ/mol)
C=CC1=NCCO1 = C#CC1=NCCO1 + [H][H] (hydrogen): reverse of the hydrogenation of the C#C bond to C=C, 199
C#CC1=NCC(Cl)O1 + Cl (hydrogen chloride) = C#CC1=NCCO1 + ClCl (chlorine): reverse of the chlorination of a saturated carbon, 132
C#C (acetylene) + CC1=NCCO1 = C#CC1=NCCO1 + C (methane): reverse of the exchange of groups with methane, 1
C#CC1=NC(Cl)CO1 + Cl (hydrogen chloride) = C#CC1=NCCO1 + ClCl (chlorine): reverse of the chlorination of a saturated carbon, 126
C#CC1NCCO1 = C#CC1=NCCO1 + [H][H] (hydrogen): reverse of the hydrogenation of the C=N bond, 44
C=C1CC(C(=O)OC)OC1=O + O (water) = COC(=O)C1CC(CO)C(=O)O1: reverse of the loss of water, -44
COC(=O)C1CC(C(O)Cl)C(=O)O1 + Cl (hydrogen chloride) = COC(=O)C1CC(CO)C(=O)O1 + ClCl (chlorine): reverse of the chlorination of a saturated carbon, 142
O=C1OC(C(=O)OCCl)CC1CO + Cl (hydrogen chloride) = COC(=O)C1CC(CO)C(=O)O1 + ClCl (chlorine): reverse of the chlorination of a saturated carbon, 118
CC1CC(CO)C(=O)O1 + COC=O (methyl formate) = COC(=O)C1CC(CO)C(=O)O1 + C (methane): reverse of the exchange of groups with methane, -16
COC(=O)C1CC(C=O)C(=O)O1 + [H][H] (hydrogen) = COC(=O)C1CC(CO)C(=O)O1: reverse of the loss of hydrogen from the alcohol, -84
CO (methanol) + COC(=O)C1CC(C)C(=O)O1 = COC(=O)C1CC(CO)C(=O)O1 + C (methane): reverse of the exchange of groups with methane, -30
CO (methanol) + O=C1OC(C(=O)O)CC1CO = COC(=O)C1CC(CO)C(=O)O1 + O (water): reverse of the hydrolysis of the C(=O)-O bond, -23
Nc1cccc(Cl)c1C(=O)C1CCCNC1 + Cl (hydrogen chloride) = Nc1ccccc1C(=O)C1CCCNC1 + ClCl (chlorine): reverse of the chlorination of the aromatic ring, 104
Nc1ccccc1C(O)(O)C1CCCNC1 = Nc1ccccc1C(=O)C1CCCNC1 + O (water): reverse of the hydration of the carbonyl group, -1
Nc1cccc([N+](=O)[O-])c1C(=O)C1CCCNC1 + O (water) = Nc1ccccc1C(=O)C1CCCNC1 + O[N+](=O)[O-] (nitric acid): reverse of the nitration of the aromatic ring with nitric acid, 106
Nc1ccc([N+](=O)[O-])cc1C(=O)C1CCCNC1 + O (water) = Nc1ccccc1C(=O)C1CCCNC1 + O[N+](=O)[O-] (nitric acid): reverse of the nitration of the aromatic ring with nitric acid, 139
CN=C(c1ccccc1N)C1CCCNC1 + O (water) = Nc1ccccc1C(=O)C1CCCNC1 + CN (methylamine): reverse of the imine formation with methylamine, -16
Nc1ccccc1C(=O)C1CNCCC1Cl + Cl (hydrogen chloride) = Nc1ccccc1C(=O)C1CCCNC1 + ClCl (chlorine): reverse of the chlorination of a saturated carbon, 131
COC(O)(c1ccccc1N)C1CCCNC1 = Nc1ccccc1C(=O)C1CCCNC1 + CO (methanol): reverse of the addition of methanol to the carbonyl group, 11
Cc1ccccc1N + O=CC1CCCNC1 = Nc1ccccc1C(=O)C1CCCNC1 + C (methane): reverse of the exchange of groups with methane, -52